Computed geometry of C#C/C=C\C=N/C(=O)O, C6H5NO2 (isolated molecules, Å, at the energy minimum)

Rotational constants (GHz): 5.093, 0.725, 0.698

14
C#C/C=C\C=N/C(=O)O
C 1.025 -3.116 1.481
C 0.204 -2.265 1.236
C -0.796 -1.286 0.975
C -0.606 -0.187 0.221
C 0.669 0.114 -0.415
N 0.934 1.145 -1.121
C -0.073 2.072 -1.395
O -0.959 1.923 -2.195
O 0.129 3.205 -0.703
H 1.753 -3.860 1.692
H -1.765 -1.460 1.423
H -1.429 0.498 0.069
H 1.471 -0.602 -0.269
H -0.555 3.819 -0.998